# Computed proton affinities (isolated molecules, 298.15 K, ±0.5 kcal/mol)

## C=COC(C#CC)C=CB(O)O

| ion formed | atom | proton affinity (kcal/mol) |
| --- | --- | --- |
| C=C[OH+]C(C#CC)C=CB(O)O | O | 194.9 |
| C=COC(C#CC)C=CB(O)[OH2+] | O | 187.1 |

## NC(CO)C1CC1F

| ion formed | atom | proton affinity (kcal/mol) |
| --- | --- | --- |
| [NH3+]C(CO)C1CC1F | N | 224.9 |